Effects of one substituent (computed, isolated molecules, 298.15 K, ±0.5 kcal/mol)

Bond dissociation enthalpy:

substituent: molecule; product; bond dissociation enthalpy (kcal/mol)
isopropyl: CC(C)CCCC(C)(C)C; [CH2]CC(C)C + [CH2]C(C)(C)C; 88.6
acetyl: CC(=O)CCCC(C)(C)C; [CH2]CC(C)=O + [CH2]C(C)(C)C; 88.9
tert-butyl: CC(C)(C)CCCC(C)(C)C; [CH2]C(C)(C)C + [CH2]CC(C)(C)C; 88.1
methylthio: CSCCCC(C)(C)C; [CH2]CSC + [CH2]C(C)(C)C; 87.9
amino: CC(C)(C)CCCN; [CH2]C(C)(C)C + [CH2]CN; 88.9
hydroxy: CC(C)(C)CCCO; [CH2]C(C)(C)C + [CH2]CO; 88.9
phenoxy: CC(C)(C)CCCOc1ccccc1; [CH2]C(C)(C)C + [CH2]COc1ccccc1; 90.1
formyl: CC(C)(C)CCCC=O; [CH2]C(C)(C)C + [CH2]CC=O; 88.7
vinyl: C=CCCCC(C)(C)C; [CH2]CC=C + [CH2]C(C)(C)C; 89.0
benzyl: CC(C)(C)CCCCc1ccccc1; [CH2]C(C)(C)C + [CH2]CCc1ccccc1; 89.0
nitro: CC(C)(C)CCC[N+](=O)[O-]; [CH2]C(C)(C)C + [CH2]C[N+](=O)[O-]; 90.9
nitrooxy: CC(C)(C)CCCO[N+](=O)[O-]; [CH2]C(C)(C)C + [CH2]CO[N+](=O)[O-]; 90.1
aminomethyl: CC(C)(C)CCCCN; [CH2]C(C)(C)C + [CH2]CCN; 88.4
carboxy: CC(C)(C)CCCC(=O)O; [CH2]C(C)(C)C + [CH2]CC(=O)O; 89.2
ethyl: CCCCCC(C)(C)C; [CH2]CCC + [CH2]C(C)(C)C; 88.6
dimethylamino: CN(C)CCCC(C)(C)C; [CH2]CN(C)C + [CH2]C(C)(C)C; 88.5
mercapto: CC(C)(C)CCCS; [CH2]C(C)(C)C + [CH2]CS; 88.1
acetamido: CC(=O)NCCCC(C)(C)C; [CH2]CNC(C)=O + [CH2]C(C)(C)C; 89.6
hydroxymethyl: CC(C)(C)CCCCO; [CH2]C(C)(C)C + [CH2]CCO; 88.8
methylsulfonyl: CC(C)(C)CCCS(C)(=O)=O; [CH2]C(C)(C)C + [CH2]CS(C)(=O)=O; 88.5
chloro: CC(C)(C)CCCCl; [CH2]C(C)(C)C + [CH2]CCl; 88.8
cyano: CC(C)(C)CCCC#N; [CH2]C(C)(C)C + [CH2]CC#N; 90.6
acetoxy: CC(=O)OCCCC(C)(C)C; [CH2]COC(C)=O + [CH2]C(C)(C)C; 90.0
2-oxopropyl: CC(=O)CCCCC(C)(C)C; [CH2]CCC(C)=O + [CH2]C(C)(C)C; 88.9
carbamoyl: CC(C)(C)CCCC(N)=O; [CH2]C(C)(C)C + [CH2]CC(N)=O; 89.3
cyclopropyl: CC(C)(C)CCCC1CC1; [CH2]C(C)(C)C + [CH2]CC1CC1; 88.8
H: CCCC(C)(C)C; [CH2]C + [CH2]C(C)(C)C; 88.2
methoxy: COCCCC(C)(C)C; [CH2]COC + [CH2]C(C)(C)C; 89.6
phenyl: CC(C)(C)CCCc1ccccc1; [CH2]C(C)(C)C + [CH2]Cc1ccccc1; 89.5
bromo: CC(C)(C)CCCBr; [CH2]C(C)(C)C + [CH2]CBr; 87.1
methyl: CCCCC(C)(C)C; [CH2]CC + [CH2]C(C)(C)C; 88.6
fluoro: CC(C)(C)CCCF; [CH2]C(C)(C)C + [CH2]CF; 89.9
trifluoromethyl: CC(C)(C)CCCC(F)(F)F; [CH2]C(C)(C)C + [CH2]CC(F)(F)F; 90.0
methoxycarbonyl: COC(=O)CCCC(C)(C)C; [CH2]CC(=O)OC + [CH2]C(C)(C)C; 89.2
cyanomethyl: CC(C)(C)CCCCC#N; [CH2]C(C)(C)C + [CH2]CCC#N; 89.4
fluoromethyl: CC(C)(C)CCCCF; [CH2]C(C)(C)C + [CH2]CCF; 88.9
allyl: C=CCCCCC(C)(C)C; [CH2]CCC=C + [CH2]C(C)(C)C; 88.8
ethynyl: C#CCCCC(C)(C)C; C#CC[CH2] + [CH2]C(C)(C)C; 89.9

difluoromethyl: FC(F)CCCCl; FC(F)[CH]CCCl + [H]; 101.5
acetyl: CC(=O)CCCCl; CC(=O)[CH]CCCl + [H]; 93.1
cyano: N#CCCCCl; N#C[CH]CCCl + [H]; 94.0
tert-butyl: CC(C)(C)CCCCl; CC(C)(C)[CH]CCCl + [H]; 99.2
4-methylphenyl: Cc1ccc(CCCCl)cc1; Cc1ccc([CH]CCCl)cc1 + [H]; 88.6
dimethylamino: CN(C)CCCCl; CN(C)[CH]CCCl + [H]; 92.0
mercapto: SCCCCl; S[CH]CCCl + [H]; 94.8
2-oxopropyl: CC(=O)CCCCCl; CC(=O)C[CH]CCCl + [H]; 99.0
propargyl: C#CCCCCCl; C#CC[CH]CCCl + [H]; 100.2
cyanomethyl: N#CCCCCCl; N#CC[CH]CCCl + [H]; 100.5
4-chlorophenyl: ClCCCc1ccc(Cl)cc1; ClCC[CH]c1ccc(Cl)cc1 + [H]; 88.8
azidocarbonyl: [N-]=[N+]=NC(=O)CCCCl; [N-]=[N+]=NC(=O)[CH]CCCl + [H]; 94.0
aminomethyl: NCCCCCl; NC[CH]CCCl + [H]; 99.1
ethynyl: C#CCCCCl; C#C[CH]CCCl + [H]; 90.0
chloro: ClCCCCl; Cl[CH]CCCl + [H]; 98.2
acetoxy: CC(=O)OCCCCl; CC(=O)O[CH]CCCl + [H]; 98.5
formyl: O=CCCCCl; O=C[CH]CCCl + [H]; 91.8
vinyl: C=CCCCCl; C=C[CH]CCCl + [H]; 86.4
hydroxymethyl: OCCCCCl; OC[CH]CCCl + [H]; 99.8
fluoro: FCCCCl; F[CH]CCCl + [H]; 100.2
methoxymethyl: COCCCCCl; COC[CH]CCCl + [H]; 100.2
amino: NCCCCl; N[CH]CCCl + [H]; 92.0
H: CCCCl; [CH2]CCCl + [H]; 101.9
isopropyl: CC(C)CCCCl; CC(C)[CH]CCCl + [H]; 99.0
methylthio: CSCCCCl; CS[CH]CCCl + [H]; 92.8
trifluoromethyl: FC(F)(F)CCCCl; FC(F)(F)[CH]CCCl + [H]; 102.5
nitro: O=[N+]([O-])CCCCl; O=[N+]([O-])[CH]CCCl + [H]; 97.3
4-methoxyphenyl: COc1ccc(CCCCl)cc1; COc1ccc([CH]CCCl)cc1 + [H]; 88.4
cyclopropyl: ClCCCC1CC1; ClCC[CH]C1CC1 + [H]; 97.5
silyl: [SiH3]CCCCl; [SiH3][CH]CCCl + [H]; 98.0
phenyl: ClCCCc1ccccc1; ClCC[CH]c1ccccc1 + [H]; 89.6
methoxycarbonyl: COC(=O)CCCCl; COC(=O)[CH]CCCl + [H]; 95.2
carboxy: O=C(O)CCCCl; O=C(O)[CH]CCCl + [H]; 95.3
methoxy: COCCCCl; CO[CH]CCCl + [H]; 95.5
carbamoyl: NC(=O)CCCCl; NC(=O)[CH]CCCl + [H]; 95.3
methylsulfonyl: CS(=O)(=O)CCCCl; CS(=O)(=O)[CH]CCCl + [H]; 101.0
methyl: CCCCCl; C[CH]CCCl + [H]; 99.1
bromo: ClCCCBr; ClCC[CH]Br + [H]; 99.4
4-cyanophenyl: N#Cc1ccc(CCCCl)cc1; N#Cc1ccc([CH]CCCl)cc1 + [H]; 88.9
benzyl: ClCCCCc1ccccc1; ClCC[CH]Cc1ccccc1 + [H]; 99.3

Hydrolysis of the C(=O)-N bond with O:

substituent: molecule; product; reaction enthalpy (kcal/mol)
isopropyl: CC(C)C(N)C(=O)NCC(C)(C)C; CC(C)(C)CN + CC(C)C(N)C(=O)O; 9.8
vinyl: C=CC(N)C(=O)NCC(C)(C)C; C=CC(N)C(=O)O + CC(C)(C)CN; 10.2
acetyl: CC(=O)C(N)C(=O)NCC(C)(C)C; CC(=O)C(N)C(=O)O + CC(C)(C)CN; 10.3
methylthio: CSC(N)C(=O)NCC(C)(C)C; CC(C)(C)CN + CSC(N)C(=O)O; 10.1
benzyl: CC(C)(C)CNC(=O)C(N)Cc1ccccc1; CC(C)(C)CN + NC(Cc1ccccc1)C(=O)O; 10.7
formyl: CC(C)(C)CNC(=O)C(N)C=O; CC(C)(C)CN + NC(C=O)C(=O)O; 10.8
tert-butyl: CC(C)(C)CNC(=O)C(N)C(C)(C)C; CC(C)(C)C(N)C(=O)O + CC(C)(C)CN; 9.2
H: CC(C)(C)CNC(=O)CN; CC(C)(C)CN + NCC(=O)O; 8.7
methoxy: COC(N)C(=O)NCC(C)(C)C; CC(C)(C)CN + COC(N)C(=O)O; 11.3
cyano: CC(C)(C)CNC(=O)C(N)C#N; CC(C)(C)CN + N#CC(N)C(=O)O; 11.2
chloro: CC(C)(C)CNC(=O)C(N)Cl; CC(C)(C)CN + NC(Cl)C(=O)O; 10.5
methoxycarbonyl: COC(=O)C(N)C(=O)NCC(C)(C)C; CC(C)(C)CN + COC(=O)C(N)C(=O)O; 10.6
mercapto: CC(C)(C)CNC(=O)C(N)S; CC(C)(C)CN + NC(S)C(=O)O; 10.1
ethyl: CCC(N)C(=O)NCC(C)(C)C; CC(C)(C)CN + CCC(N)C(=O)O; 9.5
hydroxymethyl: CC(C)(C)CNC(=O)C(N)CO; CC(C)(C)CN + NC(CO)C(=O)O; 10.5
nitro: CC(C)(C)CNC(=O)C(N)[N+](=O)[O-]; CC(C)(C)CN + NC(C(=O)O)[N+](=O)[O-]; 12.8
hydroxy: CC(C)(C)CNC(=O)C(N)O; CC(C)(C)CN + NC(O)C(=O)O; 11.9
amino: CC(C)(C)CNC(=O)C(N)N; CC(C)(C)CN + NC(N)C(=O)O; 10.3
acetoxy: CC(=O)OC(N)C(=O)NCC(C)(C)C; CC(=O)OC(N)C(=O)O + CC(C)(C)CN; 10.9
bromo: CC(C)(C)CNC(=O)C(N)Br; CC(C)(C)CN + NC(Br)C(=O)O; 9.9
cyclopropyl: CC(C)(C)CNC(=O)C(N)C1CC1; CC(C)(C)CN + NC(C(=O)O)C1CC1; 10.2
trifluoromethyl: CC(C)(C)CNC(=O)C(N)C(F)(F)F; CC(C)(C)CN + NC(C(=O)O)C(F)(F)F; 10.4
aminomethyl: CC(C)(C)CNC(=O)C(N)CN; CC(C)(C)CN + NCC(N)C(=O)O; 9.5
2-thienyl: CC(C)(C)CNC(=O)C(N)c1cccs1; CC(C)(C)CN + NC(C(=O)O)c1cccs1; 11.9
methyl: CC(N)C(=O)NCC(C)(C)C; CC(C)(C)CN + CC(N)C(=O)O; 9.7
phenyl: CC(C)(C)CNC(=O)C(N)c1ccccc1; CC(C)(C)CN + NC(C(=O)O)c1ccccc1; 11.3
ethynyl: C#CC(N)C(=O)NCC(C)(C)C; C#CC(N)C(=O)O + CC(C)(C)CN; 10.5
fluoro: CC(C)(C)CNC(=O)C(N)F; CC(C)(C)CN + NC(F)C(=O)O; 9.9
carboxy: CC(C)(C)CNC(=O)C(N)C(=O)O; CC(C)(C)CN + NC(C(=O)O)C(=O)O; 12.7
methylsulfonyl: CC(C)(C)CNC(=O)C(N)S(C)(=O)=O; CC(C)(C)CN + CS(=O)(=O)C(N)C(=O)O; 13.2
dimethylamino: CN(C)C(N)C(=O)NCC(C)(C)C; CC(C)(C)CN + CN(C)C(N)C(=O)O; 12.3